# Molecules in contact (computed, isolated molecules, best geometry found, against the relaxed molecules far apart, ±0.4 kJ/mol)

pair: energy gained on contact (kJ/mol)
C[P@@H]C(F)F with O=c1cccc[nH]1 (2-pyridone): 33.5